Calculated vibrations of COC(=O)/C=C/c1ccc(Cl)cc1, C10H9ClO2 (isolated molecules, harmonic)

Vibrational wavenumbers, cm⁻¹: 24, 54, 70, 84, 153, 173, 192, 213, 238, 306, 351, 360, 413, 444, 502, 509, 643, 672, 698, 746, 751, 838, 842, 850, 887, 960, 966, 984, 1014, 1034, 1053, 1121, 1124, 1186, 1197, 1210, 1223, 1234, 1304, 1323, 1343, 1357, 1437, 1478, 1496, 1508, 1532, 1614, 1643, 1694, 1778, 3066, 3147, 3164, 3181, 3186, 3194, 3209, 3214, 3216
Zero-point energy: 104.9 kcal/mol
Entropy at 298.15 K (vibrations below 60 cm^-1 counted as 60): 467.4 J/(mol K)
Rotational constants (GHz): 3.351, 0.213, 0.201